Conformers (computed, gas phase, atoms numbered as in the SMILES, hydrogens last, ±0.1 kcal/mol):

OB(O)[C@H]1CCC[C@@H](OC(F)(F)F)C1:

conformer: shape | ΔE (kcal/mol)
1: H15-O1-B2-O3 -4°; O1-B2-O3-H16 3°; O1-B2-C4-C5 -174°; C7-C8-O9-C10 -136°; C8-O9-C10-F11 -173°; B2 on C4 axial; O9 on C8 axial | 0.00
2: H15-O1-B2-O3 -1°; O1-B2-O3-H16 0°; O1-B2-C4-C5 172°; C7-C8-O9-C10 -119°; C8-O9-C10-F11 -179°; B2 on C4 equatorial; O9 on C8 equatorial | 0.58
3: H15-O1-B2-O3 -1°; O1-B2-O3-H16 1°; O1-B2-C4-C5 134°; C7-C8-O9-C10 -130°; C8-O9-C10-F11 -58°; B2 on C4 equatorial; O9 on C8 equatorial | 0.71
4: H15-O1-B2-O3 -177°; O1-B2-O3-H16 -179°; O1-B2-C4-C5 -170°; C7-C8-O9-C10 -142°; C8-O9-C10-F11 -57°; B2 on C4 axial; O9 on C8 axial | 1.15

CN(C=O)CC(F)F:

1: C1-N2-C3-O4 177°; C1-N2-C5-C6 -94°; N2-C5-C6-F7 179° | 0.00
2: C1-N2-C3-O4 2°; C1-N2-C5-C6 -77°; N2-C5-C6-F7 -176° | 1.76
3: C1-N2-C3-O4 179°; C1-N2-C5-C6 73°; N2-C5-C6-F7 51° | 1.76
4: C1-N2-C3-O4 175°; C1-N2-C5-C6 75°; N2-C5-C6-F7 -178° | 2.78

C[C@H]1N[C@H]2CCC[C@@]2(C)CCO1:

1: differs in other angles | 0.00
2: differs in other angles | 0.96
3: differs in other angles | 2.13